# Calculated isomers (gas phase, 298.15 K)

## C9H19N3O (±0.2 kcal/mol)

isomer                            enthalpy above the lowest of these (kcal/mol)
CN(C)CN[C@@H]1CC[C@H](C(N)=O)C1   0.0
CN(C)CN[C@@H]1CC[C@@H](C(N)=O)C1  2.1

## C14H18N2O6S (±1 kcal/mol)

isomer                                                    enthalpy above the lowest of these (kcal/mol)
COC(=O)[C@@H](NC(=O)Nc1ccccc1)O[C@@H]1OC[C@@H](CO)S1      0.0
COC(=O)[C@@H]1OCC[C@@H](O)[C@@]1(C=O)S[C@H](C)Oc1ncccn1   19.8
COC(=O)[C@@H]1CCCO[C@H]2[C@H]1OC[C@@H]2S(=O)(=O)c1cccnn1  53.9

## C8H17BrOSi (±0.2 kcal/mol)

isomer                             enthalpy above the lowest of these (kcal/mol)
C[Si](C)(C)[C@@H](Br)CC[C@@H]1CO1  0.0
C[Si](C)(C)[C@@H](Br)CC[C@H]1CO1   0.3

## C7H15ClOSi (±0.5 kcal/mol)

isomer                      enthalpy above the lowest of these (kcal/mol)
C[Si](C)(C)C[C@@H](C=O)CCl  0.0
C[Si](C)(C)CC[C@@H](Cl)C=O  0.0

## C11H14N4O2 (±0.3 kcal/mol)

isomer                               enthalpy above the lowest of these (kcal/mol)
NN(/C=N/O)[C@@]1(/C=N/O)CCc2ccccc21  0.0
NN(/C=N/O)[C@@]1(/C=N\O)CCc2ccccc21  1.9
NN(/C=N\O)[C@@]1(/C=N/O)CCc2ccccc21  2.6
NN(/C=N\O)[C@@]1(/C=N\O)CCc2ccccc21  6.3

## C15H24N4O3S (±0.3 kcal/mol)

isomer                                                   enthalpy above the lowest of these (kcal/mol)
CN[C@@H]1C[C@@H](Cc2nnno2)C[C@H]2CCCCC[C@]2(C(=O)O)S1    0.0
CN[C@@H]1C[C@@H](Cc2nnno2)C[C@@H]2CCCCC[C@]2(C(=O)O)S1   0.8
CN[C@@H]1C[C@@H](Cc2nnno2)C[C@H]2CCCCC[C@@]2(C(=O)O)S1   3.6
CN[C@@H]1C[C@@H](Cc2nnno2)C[C@@H]2CCCCC[C@@]2(C(=O)O)S1  3.8

## C9H12O2 (±0.2 kcal/mol)

isomer                      enthalpy above the lowest of these (kcal/mol)
C=C[C@@H](O/C=C/C=O)C(=C)C  0.0
C=C[C@@H](O/C=C\C=O)C(=C)C  2.3

## C7H11ClN2 (±0.5 kcal/mol)

isomer                  enthalpy above the lowest of these (kcal/mol)
CC(C)(C)c1nc(Cl)c[nH]1  0.0
CC(C)c1cc(CCl)[nH]n1    12.4
N#CN1CCC[C@@H](Cl)CC1   18.1
N#C[C@@](N)(CCl)CC1CC1  30.0
CN(/C=C/CC#N)CCCl       31.1